Computed enthalpies of isomers (gas phase, 298.15 K)

C17H24N4O2S (±4 kJ/mol)

| isomer | ΔH relative to the lowest isomer listed (kJ/mol) |
| --- | --- |
| CC(=O)N[C@]12C[C@H](OC3CC3)[C@H]1NCS[C@H]2[C@H](C)c1ccnnc1 | 0 |
| CC(C)[C@](O)(c1cc2onnc2nn1)[C@]12CCCCC[C@H]1SCC2 | 0 |

C13H24BN3O4 (±1.3 kJ/mol)

| isomer | ΔH relative to the lowest isomer listed (kJ/mol) |
| --- | --- |
| CCO[C@H](c1nc(C)[nH]c1NO)[C@H]1CCCC[C@H]1B(O)O | 0 |
| CCO[C@H](c1nc(C)[nH]c1NO)[C@H]1CCCC[C@@H]1B(O)O | 7 |
| CCO[C@H](c1nc(C)[nH]c1NO)[C@@H]1CCCC[C@H]1B(O)O | 20 |
| CCO[C@H](c1nc(C)[nH]c1NO)[C@@H]1CCCC[C@@H]1B(O)O | 23 |

C8H17O2PS (±2 kJ/mol)

| isomer | ΔH relative to the lowest isomer listed (kJ/mol) |
| --- | --- |
| CSCC(=O)O[C@H](C)CP(C)C | 0 |
| CP(C)[C@H]1CC[C@H](S(C)(=O)=O)C1 | 40 |

C7H12FNOS (±0.9 kJ/mol)

| isomer | ΔH relative to the lowest isomer listed (kJ/mol) |
| --- | --- |
| C=CN[C@@H]1[C@H](OC)CS[C@H]1F | 0 |
| C=CN[C@H]1[C@@H](OC)CS[C@H]1F | 5 |
| C=CN[C@H]1[C@H](OC)CS[C@H]1F | 8 |
| C=CN[C@H]1[C@H](OC)CS[C@@H]1F | 9 |